Computed reaction thermochemistry (gas phase, 298.15 K, ±0.7 kcal/mol)

reaction	type	reaction enthalpy (kcal/mol)	Gibbs energy of reaction (kcal/mol)	log10 K
CS(=O)(=O)c1ccc(C(=O)O)s1 + nitric acid, O[N+](=O)[O-] = CS(=O)(=O)c1sc(C(=O)O)cc1[N+](=O)[O-] + water, O	nitration of the aromatic ring with nitric acid	-22.1	-20.3	14.9
COC(=O)C1CC(C)C(=O)O1 + chlorine, ClCl = COC(=O)C1CC(CCl)C(=O)O1 + hydrogen chloride, Cl	chlorination of a saturated carbon	-27.7	-27.1	19.9
C[Si](C)(C)C=CCCl + 1,3-butadiene, C=CC=C = C[Si](C)(C)C1CC=CCC1CCl	Diels-Alder reaction with 1,3-butadiene	-38.1	-21.9	16.0
CCC1CCCCC1C(C)(C)C + chlorine, ClCl = CCC1CCCCC1(Cl)C(C)(C)C + hydrogen chloride, Cl	chlorination of a saturated carbon	-30.3	-29.0	21.3
CSCC=CN[N+](=O)[O-] + 1,3-butadiene, C=CC=C = CSCC1CC=CCC1N[N+](=O)[O-]	Diels-Alder reaction with 1,3-butadiene	-38.3	-23.1	17.0
O=C(O)Cc1cccnc1Cc1ccccc1 + chlorine, ClCl = O=C(O)Cc1cccnc1C(Cl)c1ccccc1 + hydrogen chloride, Cl	chlorination of a saturated carbon	-27.9	-27.0	19.8